Enthalpies of isomers (calculated, isolated molecules, 298.15 K, machine-learned potential, ±1 kJ/mol):

C15H23N5O4

| isomer | relative enthalpy (kJ/mol) |
| --- | --- |
| CCOCc1coc([C@H](C)O[C@@]2(CNc3cn[nH]n3)CCOC2)n1 | 6 |
| CCOCc1coc([C@H](C)O[C@]2(CNc3cn[nH]n3)CCOC2)n1 | 0 |

C8H10O6

| isomer | relative enthalpy (kJ/mol) |
| --- | --- |
| COC(=O)[C@H]1COC(=O)[C@H]1CC(=O)O | 4 |
| COC(=O)[C@H]1COC(=O)[C@@H]1CC(=O)O | 0 |

C10H9NO4

| isomer | relative enthalpy (kJ/mol) |
| --- | --- |
| O=C(O)CC(=O)/N=C/Oc1ccccc1 | 0 |
| O=C(O)CC(=O)/N=C\Oc1ccccc1 | 8 |

C8H13NO

| isomer | relative enthalpy (kJ/mol) |
| --- | --- |
| CC#C[C@H](O)/C=C\N(C)C | 16 |
| CC#C[C@H](O)/C=C/N(C)C | 0 |